Bond strengths, calculated (isolated molecules, 298.15 K, machine-learned potential, ±0.6 kcal/mol)

O=C(O)COc1cccc([N+](=O)[O-])c1

| bond | radicals formed | bond dissociation enthalpy (kcal/mol) |
| --- | --- | --- |
| C-O | O=[C]COc1cccc([N+](=O)[O-])c1 + hydroxyl radical ([OH]) | 109.0 |
| C-C | O=[C]O + [CH2]Oc1cccc([N+](=O)[O-])c1 | 87.7 |
| C-O | [CH2]C(=O)O + [O]c1cccc([N+](=O)[O-])c1 | 62.4 |
| C-O | [O]CC(=O)O + O=[N+]([O-])c1c[c]ccc1 | 102.6 |
| O-H | [O]C(=O)COc1cccc([N+](=O)[O-])c1 + hydrogen atom ([H]) | 111.7 |
| C-H | O=C(O)[CH]Oc1cccc([N+](=O)[O-])c1 + hydrogen atom ([H]) | 90.7 |
| C-H | O=C(O)COc1[c]ccc([N+](=O)[O-])c1 + hydrogen atom ([H]) | 113.6 |
| C-H | O=C(O)COc1c[c]cc([N+](=O)[O-])c1 + hydrogen atom ([H]) | 113.6 |
| C-H | O=C(O)COc1cc[c]c([N+](=O)[O-])c1 + hydrogen atom ([H]) | 116.5 |
| C-H | O=C(O)COc1[c]c([N+](=O)[O-])ccc1 + hydrogen atom ([H]) | 115.1 |
| C-N | O=C(O)COc1c[c]ccc1 + O=[N+][O-] | 73.9 |

O=C(O)c1cccc(OCBr)c1

| bond | radicals formed | bond dissociation enthalpy (kcal/mol) |
| --- | --- | --- |
| C-O | O=[C]c1cccc(OCBr)c1 + hydroxyl radical ([OH]) | 109.7 |
| C-C | O=[C]O + BrCOc1c[c]ccc1 | 106.8 |
| C-O | O=C(O)c1c[c]ccc1 + [O]CBr | 100.3 |
| C-O | [O]c1cccc(C(=O)O)c1 + [CH2]Br | 67.5 |
| C-Br | [CH2]Oc1cccc(C(=O)O)c1 + bromine atom ([Br]) | 68.3 |
| O-H | [O]C(=O)c1cccc(OCBr)c1 + hydrogen atom ([H]) | 109.8 |
| C-H | O=C(O)c1[c]ccc(OCBr)c1 + hydrogen atom ([H]) | 114.9 |
| C-H | O=C(O)c1c[c]cc(OCBr)c1 + hydrogen atom ([H]) | 113.3 |
| C-H | O=C(O)c1cc[c]c(OCBr)c1 + hydrogen atom ([H]) | 113.3 |
| C-H | O=C(O)c1cccc(O[CH]Br)c1 + hydrogen atom ([H]) | 97.5 |
| C-H | O=C(O)c1[c]c(OCBr)ccc1 + hydrogen atom ([H]) | 114.0 |

O=C(O)c1cccc(OCC2CC2)c1

| bond | radicals formed | bond dissociation enthalpy (kcal/mol) |
| --- | --- | --- |
| C-O | O=[C]c1cccc(OCC2CC2)c1 + hydroxyl radical ([OH]) | 109.5 |
| C-C | O=[C]O + [c]1cccc(OCC2CC2)c1 | 107.1 |
| C-O | O=C(O)c1c[c]ccc1 + [O]CC1CC1 | 102.3 |
| C-O | [O]c1cccc(C(=O)O)c1 + [CH2]C1CC1 | 66.5 |
| C-C | [CH2]Oc1cccc(C(=O)O)c1 + [CH]1CC1 | 97.8 |
| O-H | [O]C(=O)c1cccc(OCC2CC2)c1 + hydrogen atom ([H]) | 109.4 |
| C-H | O=C(O)c1[c]ccc(OCC2CC2)c1 + hydrogen atom ([H]) | 114.8 |
| C-H | O=C(O)c1c[c]cc(OCC2CC2)c1 + hydrogen atom ([H]) | 112.9 |
| C-H | O=C(O)c1cc[c]c(OCC2CC2)c1 + hydrogen atom ([H]) | 113.3 |
| C-H | O=C(O)c1cccc(O[CH]C2CC2)c1 + hydrogen atom ([H]) | 95.3 |
| C-H | O=C(O)c1cccc(OC[C]2CC2)c1 + hydrogen atom ([H]) | 107.9 |
| C-H | O=C(O)c1cccc(OCC2[CH]C2)c1 + hydrogen atom ([H]) | 109.3 |
| C-H | O=C(O)c1[c]c(OCC2CC2)ccc1 + hydrogen atom ([H]) | 113.9 |

O=C(O)c1cccc(OCCO)c1

| bond | radicals formed | bond dissociation enthalpy (kcal/mol) |
| --- | --- | --- |
| C-O | O=[C]c1cccc(OCCO)c1 + hydroxyl radical ([OH]) | 109.6 |
| C-C | O=[C]O + OCCOc1c[c]ccc1 | 107.0 |
| C-O | O=C(O)c1c[c]ccc1 + [O]CCO | 102.8 |
| C-O | [O]c1cccc(C(=O)O)c1 + [CH2]CO | 70.3 |
| C-C | [CH2]Oc1cccc(C(=O)O)c1 + [CH2]O | 86.6 |
| C-O | [CH2]COc1cccc(C(=O)O)c1 + hydroxyl radical ([OH]) | 95.8 |
| O-H | [O]C(=O)c1cccc(OCCO)c1 + hydrogen atom ([H]) | 109.7 |
| C-H | O=C(O)c1[c]ccc(OCCO)c1 + hydrogen atom ([H]) | 114.9 |
| C-H | O=C(O)c1c[c]cc(OCCO)c1 + hydrogen atom ([H]) | 113.1 |
| C-H | O=C(O)c1cc[c]c(OCCO)c1 + hydrogen atom ([H]) | 113.4 |
| C-H | O=C(O)c1cccc(O[CH]CO)c1 + hydrogen atom ([H]) | 97.9 |
| C-H | O=C(O)c1cccc(OC[CH]O)c1 + hydrogen atom ([H]) | 95.8 |
| O-H | [O]CCOc1cccc(C(=O)O)c1 + hydrogen atom ([H]) | 107.1 |
| C-H | O=C(O)c1[c]c(OCCO)ccc1 + hydrogen atom ([H]) | 114.2 |

O=C(O)c1cccc(OCCc2ccccc2)c1

| bond | radicals formed | bond dissociation enthalpy (kcal/mol) |
| --- | --- | --- |
| C-O | O=[C]c1cccc(OCCc2ccccc2)c1 + hydroxyl radical ([OH]) | 109.5 |
| C-C | O=[C]O + [c]1cccc(OCCc2ccccc2)c1 | 107.0 |
| C-O | O=C(O)c1c[c]ccc1 + [O]CCc1ccccc1 | 102.8 |
| C-O | [O]c1cccc(C(=O)O)c1 + [CH2]Cc1ccccc1 | 70.0 |
| C-C | [CH2]Oc1cccc(C(=O)O)c1 + benzyl radical ([CH2]c1ccccc1) | 76.9 |
| C-C | [CH2]COc1cccc(C(=O)O)c1 + phenyl radical ([c]1ccccc1) | 103.8 |
| O-H | [O]C(=O)c1cccc(OCCc2ccccc2)c1 + hydrogen atom ([H]) | 109.4 |
| C-H | O=C(O)c1[c]ccc(OCCc2ccccc2)c1 + hydrogen atom ([H]) | 114.8 |
| C-H | O=C(O)c1c[c]cc(OCCc2ccccc2)c1 + hydrogen atom ([H]) | 113.0 |
| C-H | O=C(O)c1cc[c]c(OCCc2ccccc2)c1 + hydrogen atom ([H]) | 113.3 |
| C-H | O=C(O)c1cccc(O[CH]Cc2ccccc2)c1 + hydrogen atom ([H]) | 97.2 |
| C-H | O=C(O)c1cccc(OC[CH]c2ccccc2)c1 + hydrogen atom ([H]) | 89.5 |
| C-H | O=C(O)c1cccc(OCCc2[c]cccc2)c1 + hydrogen atom ([H]) | 112.5 |
| C-H | O=C(O)c1cccc(OCCc2c[c]ccc2)c1 + hydrogen atom ([H]) | 112.6 |
| C-H | O=C(O)c1cccc(OCCc2cc[c]cc2)c1 + hydrogen atom ([H]) | 113.0 |
| C-H | O=C(O)c1[c]c(OCCc2ccccc2)ccc1 + hydrogen atom ([H]) | 113.7 |

O=C(O)c1cccc(OCCl)c1

| bond | radicals formed | bond dissociation enthalpy (kcal/mol) |
| --- | --- | --- |
| C-O | O=[C]c1cccc(OCCl)c1 + hydroxyl radical ([OH]) | 109.7 |
| C-C | O=[C]O + ClCOc1c[c]ccc1 | 106.8 |
| C-O | O=C(O)c1c[c]ccc1 + [O]CCl | 100.2 |
| C-O | [O]c1cccc(C(=O)O)c1 + [CH2]Cl | 66.9 |
| C-Cl | [CH2]Oc1cccc(C(=O)O)c1 + chlorine atom ([Cl]) | 82.6 |
| O-H | [O]C(=O)c1cccc(OCCl)c1 + hydrogen atom ([H]) | 109.8 |
| C-H | O=C(O)c1[c]ccc(OCCl)c1 + hydrogen atom ([H]) | 114.8 |
| C-H | O=C(O)c1c[c]cc(OCCl)c1 + hydrogen atom ([H]) | 113.3 |
| C-H | O=C(O)c1cc[c]c(OCCl)c1 + hydrogen atom ([H]) | 113.4 |
| C-H | O=C(O)c1cccc(O[CH]Cl)c1 + hydrogen atom ([H]) | 97.1 |
| C-H | O=C(O)c1[c]c(OCCl)ccc1 + hydrogen atom ([H]) | 114.1 |

O=C(O)c1cccc(OCF)c1

| bond | radicals formed | bond dissociation enthalpy (kcal/mol) |
| --- | --- | --- |
| C-O | O=[C]c1cccc(OCF)c1 + hydroxyl radical ([OH]) | 109.6 |
| C-C | O=[C]O + FCOc1c[c]ccc1 | 106.6 |
| C-O | O=C(O)c1c[c]ccc1 + [O]CF | 98.5 |
| C-O | [O]c1cccc(C(=O)O)c1 + [CH2]F | 74.8 |
| C-F | [CH2]Oc1cccc(C(=O)O)c1 + fluorine atom ([F]) | 115.3 |
| O-H | [O]C(=O)c1cccc(OCF)c1 + hydrogen atom ([H]) | 109.7 |
| C-H | O=C(O)c1[c]ccc(OCF)c1 + hydrogen atom ([H]) | 114.8 |
| C-H | O=C(O)c1c[c]cc(OCF)c1 + hydrogen atom ([H]) | 113.2 |
| C-H | O=C(O)c1cc[c]c(OCF)c1 + hydrogen atom ([H]) | 113.8 |
| C-H | O=C(O)c1cccc(O[CH]F)c1 + hydrogen atom ([H]) | 100.3 |
| C-H | O=C(O)c1[c]c(OCF)ccc1 + hydrogen atom ([H]) | 114.6 |

O=C(O)c1cccc(OC[N+](=O)[O-])c1

| bond | radicals formed | bond dissociation enthalpy (kcal/mol) |
| --- | --- | --- |
| C-O | O=[C]c1cccc(OC[N+](=O)[O-])c1 + hydroxyl radical ([OH]) | 110.0 |
| C-C | O=[C]O + O=[N+]([O-])COc1c[c]ccc1 | 106.8 |
| C-O | O=C(O)c1c[c]ccc1 + [O]C[N+](=O)[O-] | 101.2 |
| C-O | [O]c1cccc(C(=O)O)c1 + [CH2][N+](=O)[O-] | 66.6 |
| O-H | [O]C(=O)c1cccc(OC[N+](=O)[O-])c1 + hydrogen atom ([H]) | 110.2 |
| C-H | O=C(O)c1[c]ccc(OC[N+](=O)[O-])c1 + hydrogen atom ([H]) | 115.0 |
| C-H | O=C(O)c1c[c]cc(OC[N+](=O)[O-])c1 + hydrogen atom ([H]) | 113.4 |
| C-H | O=C(O)c1cc[c]c(OC[N+](=O)[O-])c1 + hydrogen atom ([H]) | 115.2 |
| C-H | O=C(O)c1cccc(O[CH][N+](=O)[O-])c1 + hydrogen atom ([H]) | 95.0 |
| C-H | O=C(O)c1[c]c(OC[N+](=O)[O-])ccc1 + hydrogen atom ([H]) | 113.8 |
| C-N | [CH2]Oc1cccc(C(=O)O)c1 + O=[N+][O-] | 57.4 |